# Reaction energies, computed (isolated molecules, 298.15 K, from a machine-learned potential, ±0.6 kcal/mol)

| reaction | type | heat of reaction (kcal/mol) | ΔG (kcal/mol) |
| --- | --- | --- | --- |
| CCCOC(=N)CSC + hydrogen peroxide, OO → CCCOC(=N)CS(C)=O + water, O | oxidation of the sulfur atom with hydrogen peroxide | -51.2 | -49.5 |
| CCCOC(=N)CSC + chlorine, ClCl → CSCC(=N)OCC(C)Cl + hydrogen chloride, Cl | chlorination of a saturated carbon | -30.5 | -29.7 |
| CCCOC(=N)CSC + methane, C → CCCOC(C)=N + dimethyl sulfide, CSC | exchange of groups with methane | 3.4 | 1.0 |
| CCCOC(=N)CSC + methane, C → ethane, CC + CCOC(=N)CSC | exchange of groups with methane | 2.6 | 1.7 |
| CCCOC(=N)CSC + chlorine, ClCl → CCCOC(=N)C(Cl)SC + hydrogen chloride, Cl | chlorination of a saturated carbon | -25.1 | -24.4 |
| CCCOC(=N)CSC + hydrogen, [H][H] → CCCOC(N)CSC | hydrogenation of the C=N bond | -13.3 | -4.6 |
| CC(N)CCC(=O)O + methane, C → acetic acid, CC(=O)O + CCC(C)N | exchange of groups with methane | 3.0 | -0.8 |
| CC(N)CCC(=O)O + methane, C → CCCC(C)N + formic acid, O=CO | exchange of groups with methane | 10.4 | 7.2 |
| CC(N)CCC(=O)O + methylamine, CN → CNC(=O)CCC(C)N + water, O | condensation of the acid with methylamine | -5.6 | -5.9 |
| CC(N)CCC(=O)O → CCC(C)N + carbon dioxide, O=C=O | loss of carbon dioxide | -6.1 | -17.9 |
| CC(N)CCC(=O)O + chlorine, ClCl → CC(N)(Cl)CCC(=O)O + hydrogen chloride, Cl | chlorination of a saturated carbon | -36.9 | -37.2 |
| CC(N)CCC(=O)O + chlorine, ClCl → CC(N)CC(Cl)C(=O)O + hydrogen chloride, Cl | chlorination of a saturated carbon | -26.0 | -26.6 |
| CC(N)CCC(=O)O + methanol, CO → COC(=O)CCC(C)N + water, O | esterification with methanol | -5.5 | -4.9 |